Calculated reaction thermochemistry (isolated molecules, 298.15 K, from a machine-learned potential, ±0.03 eV):

{"reaction": "C1CC2NNCC2N1 + ClCl (chlorine) → ClC12CNNC1CCN2 + Cl (hydrogen chloride)", "type": "chlorination of a saturated carbon", "reaction_enthalpy_ev": -1.553, "gibbs_energy_of_reaction_ev": -1.526}
{"reaction": "C1CC2NNCC2N1 + ClCl (chlorine) → ClC1CNC2CNNC12 + Cl (hydrogen chloride)", "type": "chlorination of a saturated carbon", "reaction_enthalpy_ev": -1.371, "gibbs_energy_of_reaction_ev": -1.344}